Reaction energies, computed (gas phase, 298.15 K, machine-learned potential, ±0.6 kcal/mol)

reaction	type	heat of reaction (kcal/mol)	ΔG (kcal/mol)
[N-]=[N+]=NC(=O)CCCO + C#C (acetylene) ⇌ O=C(CCCO)n1ccnn1	addition of acetylene to the azide	-60.4	-47.9
[N-]=[N+]=NC(=O)CCF + C#C (acetylene) ⇌ O=C(CCF)n1ccnn1	addition of acetylene to the azide	-60.0	-47.3
[N-]=[N+]=NC(=O)CCc1ccccc1 + [H][H] (hydrogen) ⇌ NC(=O)CCc1ccccc1 + N#N (nitrogen)	reduction of the azide with hydrogen	-83.2	-85.5
[N-]=[N+]=NC(=O)CF ⇌ O=C=NCF + N#N (nitrogen)	rearrangement of the acyl azide to the isocyanate	-59.8	-70.8
[N-]=[N+]=NC(=O)CN + [H][H] (hydrogen) ⇌ NCC(N)=O + N#N (nitrogen)	reduction of the azide with hydrogen	-84.2	-85.7
[N-]=[N+]=NC(=O)CO ⇌ O=C=NCO + N#N (nitrogen)	rearrangement of the acyl azide to the isocyanate	-55.1	-66.2
[N-]=[N+]=NC(=O)COc1ccccc1 + [H][H] (hydrogen) ⇌ NC(=O)COc1ccccc1 + N#N (nitrogen)	reduction of the azide with hydrogen	-86.7	-88.9
[N-]=[N+]=NC(=O)C[SiH3] + ClCl (chlorine) ⇌ [N-]=[N+]=NC(=O)C([SiH3])Cl + Cl (hydrogen chloride)	chlorination of a saturated carbon	-22.1	-21.5